# Calculated molecules in contact (isolated molecules, best geometry found, against the relaxed molecules far apart, machine-learned potential, ±0.4 kJ/mol)

pair,binding energy (kJ/mol),closest contact
N#CCC(=O)Br with C#C (acetylene),18,H···C 2.95 Å